Computed enthalpies of isomers (gas phase, 298.15 K, ±1.1 kJ/mol):

C14H18NP:

isomer,ΔH relative to the lowest isomer listed (kJ/mol)
CP(C)[C@H]1CC[C@@H](c2ccc(C#N)cc2)C1,0
CP(C)[C@H]1CC[C@H](c2ccc(C#N)cc2)C1,2

C5H9FO:

isomer,ΔH relative to the lowest isomer listed (kJ/mol)
O[C@H]1CC[C@@H]1CF,0
O[C@H]1CC[C@H]1CF,4

C17H24FN3O2S:

isomer,ΔH relative to the lowest isomer listed (kJ/mol)
CC(=O)[C@]1(/C=N\O)CC[C@]1(F)CSc1ccc(NN)cc1C(C)C,0
CC(=O)[C@]1(/C=N\O)CC[C@@]1(F)CSc1ccc(NN)cc1C(C)C,5
CC(=O)[C@]1(/C=N/O)CC[C@@]1(F)CSc1ccc(NN)cc1C(C)C,8
CC(=O)[C@]1(/C=N/O)CC[C@]1(F)CSc1ccc(NN)cc1C(C)C,8